# Computed conformers of CC(C)C/C=C\C(=O)CC(C)C (gas phase, atoms numbered as in the SMILES, hydrogens last, from a machine-learned potential, ±0.004 eV)

conformer,shape,relative energy (eV)
1,C1-C2-C4-C5 -175°; C2-C4-C5-C6 88°; C5-C6-C7-O8 -16°; C6-C7-C9-C10 -171°; C7-C9-C10-C11 69°,0.000
2,C1-C2-C4-C5 61°; C2-C4-C5-C6 86°; C5-C6-C7-O8 -12°; C6-C7-C9-C10 172°; C7-C9-C10-C11 -70°,0.001
3,C1-C2-C4-C5 171°; C2-C4-C5-C6 103°; C5-C6-C7-O8 4°; C6-C7-C9-C10 169°; C7-C9-C10-C11 -69°,0.005
4,C1-C2-C4-C5 67°; C2-C4-C5-C6 -109°; C5-C6-C7-O8 -18°; C6-C7-C9-C10 -171°; C7-C9-C10-C11 -168°,0.011
5,C1-C2-C4-C5 64°; C2-C4-C5-C6 -127°; C5-C6-C7-O8 -12°; C6-C7-C9-C10 76°; C7-C9-C10-C11 -174°,0.038